## Enthalpies of homolysis (computed, gas phase, 298.15 K, machine-learned potential, ±0.4 kcal/mol)

### C=C(CC(=O)O)C1CO1

bond	radicals formed	enthalpy of homolysis (kcal/mol)
C-C	[CH2]C(=C)C1CO1 + O=[C]O	78.5
C-H	C=C([CH]C(=O)O)C1CO1 + hydrogen atom ([H])	83.3
C-H	C=C(CC(=O)O)[C]1CO1 + hydrogen atom ([H])	95.1
C-C	C=[C]C1CO1 + [CH2]C(=O)O	95.5
C-H	C=C(CC(=O)O)C1[CH]O1 + hydrogen atom ([H])	104.3
C-C	C=[C]CC(=O)O + [CH]1CO1	106.4
C-O	C=C(C[C]=O)C1CO1 + hydroxyl radical ([OH])	109.0
O-H	C=C(CC([O])=O)C1CO1 + hydrogen atom ([H])	109.7
C-H	[CH]=C(CC(=O)O)C1CO1 + hydrogen atom ([H])	112.9

### C=C(CN)C1CO1

bond	radicals formed	enthalpy of homolysis (kcal/mol)
C-N	[CH2]C(=C)C1CO1 + amino radical ([NH2])	71.8
C-H	C=C([CH]N)C1CO1 + hydrogen atom ([H])	78.0
C-C	C=[C]C1CO1 + [CH2]N	92.5
C-H	C=C(CN)[C]1CO1 + hydrogen atom ([H])	94.5
N-H	C=C(C[NH])C1CO1 + hydrogen atom ([H])	100.5
C-H	C=C(CN)C1[CH]O1 + hydrogen atom ([H])	104.4
C-C	C=[C]CN + [CH]1CO1	105.0
C-H	[CH]=C(CN)C1CO1 + hydrogen atom ([H])	112.7

### C=C(CO)C1CO1

bond	radicals formed	enthalpy of homolysis (kcal/mol)
C-H	C=C([CH]O)C1CO1 + hydrogen atom ([H])	80.0
C-O	[CH2]C(=C)C1CO1 + hydroxyl radical ([OH])	81.2
C-H	C=C(CO)[C]1CO1 + hydrogen atom ([H])	95.8
C-C	C=[C]C1CO1 + [CH2]O	97.6
C-H	C=C(CO)C1[CH]O1 + hydrogen atom ([H])	103.8
O-H	C=C(C[O])C1CO1 + hydrogen atom ([H])	107.0
C-C	C=[C]CO + [CH]1CO1	107.5
C-H	[CH]=C(CO)C1CO1 + hydrogen atom ([H])	112.0

### C=C(F)C1CO1

bond	radicals formed	enthalpy of homolysis (kcal/mol)
C-H	C=C(F)[C]1CO1 + hydrogen atom ([H])	97.6
C-H	C=C(F)C1[CH]O1 + hydrogen atom ([H])	104.6
C-C	C=[C]F + [CH]1CO1	109.7
C-H	[CH]=C(F)C1CO1 + hydrogen atom ([H])	115.6
C-F	C=[C]C1CO1 + fluorine atom ([F])	123.4

### C=C(N)C1CO1

bond	radicals formed	enthalpy of homolysis (kcal/mol)
N-H	C=C([NH])C1CO1 + hydrogen atom ([H])	90.4
C-H	C=C(N)[C]1CO1 + hydrogen atom ([H])	99.5
C-N	C=[C]C1CO1 + amino radical ([NH2])	103.9
C-H	C=C(N)C1[CH]O1 + hydrogen atom ([H])	104.1
C-C	C=[C]N + [CH]1CO1	106.9
C-H	[CH]=C(N)C1CO1 + hydrogen atom ([H])	114.0

### C=C(O)C1CO1

bond	radicals formed	enthalpy of homolysis (kcal/mol)
O-H	C=C([O])C1CO1 + hydrogen atom ([H])	86.2
C-H	C=C(O)[C]1CO1 + hydrogen atom ([H])	99.6
C-H	C=C(O)C1[CH]O1 + hydrogen atom ([H])	104.6
C-C	C=[C]O + [CH]1CO1	109.0
C-O	C=[C]C1CO1 + hydroxyl radical ([OH])	111.3
C-H	[CH]=C(O)C1CO1 + hydrogen atom ([H])	115.5